Geometry (computed, isolated molecules, Å, at the energy minimum)

11
C3H5BrOS
C 0.34 1.14 0.98
H -1.58 -2.01 -0.91
O 0.38 0.49 1.97
H -1.11 -1.25 0.62
Br -0.54 2.88 0.96
H 1.64 -0.02 -0.23
C -0.79 -1.48 -0.39
S -0.50 0.03 -1.34
C 0.85 0.72 -0.37
H 1.23 1.58 -0.92
H 0.10 -2.09 -0.37

Structure: CSCC(=O)Br